Bond lengths and angles, calculated (isolated molecules, atoms numbered as in the SMILES, hydrogens last):

CP(C)[C@@H](O)CC(=O)CCO:

bond: length (Å)
C1-P2: 1.833
P2-C3: 1.837
P2-C4: 1.854
C4-O5: 1.419
C4-C6: 1.521
C6-C7: 1.510
C7=O8: 1.219
C7-C9: 1.509
C9-C10: 1.518
C10-O11: 1.413

angle: value (degrees)
C1-P2-C3: 99.3
C1-P2-C4: 98.7
C3-P2-C4: 99.8
P2-C4-O5: 111.2
P2-C4-C6: 110.5
O5-C4-C6: 111.0
C4-C6-C7: 113.2
C6-C7-O8: 121.6
C6-C7-C9: 117.1
O8-C7-C9: 121.4
C7-C9-C10: 112.9
C9-C10-O11: 112.1

CP(C)CC(=O)C[C@@H](O)C(N)=O:

bond: length (Å)
C1-P2: 1.839
P2-C3: 1.832
P2-C4: 1.871
C4-C5: 1.495
C5=O6: 1.221
C5-C7: 1.509
C7-C8: 1.531
C8-O9: 1.402
C8-C10: 1.531
C10-N11: 1.342
C10=O12: 1.222

angle: value (degrees)
C1-P2-C3: 99.1
C1-P2-C4: 102.2
C3-P2-C4: 100.3
P2-C4-C5: 113.7
C4-C5-O6: 121.3
C4-C5-C7: 116.7
O6-C5-C7: 122.0
C5-C7-C8: 115.7
C7-C8-O9: 109.0
C7-C8-C10: 113.1
O9-C8-C10: 108.1
C8-C10-N11: 116.3
C8-C10-O12: 119.3
N11-C10-O12: 124.3

CP(C)CC(=O)C[C@@H](O)Cl:

bond: length (Å)
C1-P2: 1.832
P2-C3: 1.836
P2-C4: 1.868
C4-C5: 1.495
C5=O6: 1.218
C5-C7: 1.516
C7-C8: 1.518
C8-O9: 1.369
C8-Cl10: 1.832

angle: value (degrees)
C1-P2-C3: 99.7
C1-P2-C4: 98.9
C3-P2-C4: 97.0
P2-C4-C5: 110.7
C4-C5-O6: 121.5
C4-C5-C7: 117.2
O6-C5-C7: 121.3
C5-C7-C8: 113.2
C7-C8-O9: 114.1
C7-C8-Cl10: 107.4
O9-C8-Cl10: 111.5

CP(C)CC(=O)C[C@@H](O)F:

bond: length (Å)
C1-P2: 1.834
P2-C3: 1.833
P2-C4: 1.862
C4-C5: 1.495
C5=O6: 1.219
C5-C7: 1.516
C7-C8: 1.521
C8-O9: 1.364
C8-F10: 1.399

angle: value (degrees)
C1-P2-C3: 99.8
C1-P2-C4: 97.9
C3-P2-C4: 98.4
P2-C4-C5: 109.8
C4-C5-O6: 121.8
C4-C5-C7: 118.0
O6-C5-C7: 120.2
C5-C7-C8: 110.1
C7-C8-O9: 114.2
C7-C8-F10: 106.2
O9-C8-F10: 110.2